## Computed torsional profiles (gas phase, the rest relaxed at each angle, atoms numbered as in the SMILES, hydrogens last, ±0.4 kJ/mol)

### C[C@@H](F)S(C)(=O)=O

C1-C2-S4-C5 angle (degrees): torsional energy (kJ/mol)
0: 26.5
30: 24.0
60: 17.0
90: 18.9
120: 22.7
150: 11.2
180: 0.0
210: 3.8
240: 12.3
270: 7.5
300: 4.0
330: 13.6

### FC(F)(F)c1ccc([C@@H]2C=N2)cc1

F1-C2-C5-C6 angle (degrees): torsional energy (kJ/mol)
0: 0.1
30: 0.0
60: 0.1
90: 0.1
120: 0.2
150: 0.0
180: 0.1
210: 0.1
240: 0.1
270: 0.0
300: 0.1
330: 0.1

### C[Si](C)(C)[C@@H]1CCN1

C1-Si2-C5-C6 angle (degrees): torsional energy (kJ/mol)
0: 7.8
30: 0.9
60: 1.3
90: 7.6
120: 7.9
150: 0.8
180: 1.3
210: 7.4
240: 7.9
270: 0.8
300: 1.3
330: 7.6

### C#CCc1cc(CF)on1

C5-C6-C7-F8 angle (degrees): torsional energy (kJ/mol)
0: 0.2
30: 1.5
60: 2.2
90: 0.1
120: 1.1
150: 6.6
180: 12.5
210: 6.6
240: 1.1
270: 0.1
300: 2.2
330: 1.5

### C[S@@](=O)C1C=CC=CC=C1

C1-S2-C4-C5 angle (degrees): torsional energy (kJ/mol)
0: 17.1
30: 9.2
60: 0.0
90: 5.0
120: 14.3
150: 13.9
180: 10.7
210: 19.0
240: 23.6
270: 16.8
300: 5.2
330: 11.4

### CC[SiH2]OC

C2-Si3-O4-C5 angle (degrees): torsional energy (kJ/mol)
0: 9.6
30: 6.0
60: 1.9
90: 3.6
120: 5.2
150: 2.1
180: 0.0
210: 2.1
240: 5.2
270: 3.6
300: 1.9
330: 6.0